Conformers, computed (gas phase, atoms numbered as in the SMILES, hydrogens last, from a machine-learned potential, ±0.4 kJ/mol)

C=CCC(=O)C(=O)Cc1ccccc1

| conformer | shape | relative energy (kJ/mol) |
| --- | --- | --- |
| 1 | C1-C2-C3-C4 -25°; C2-C3-C4-O5 107°; C3-C4-C6-O7 -22°; C4-C6-C8-C9 -72°; C6-C8-C9-C10 -73° | 0.0 |
| 2 | C1-C2-C3-C4 -127°; C2-C3-C4-O5 -6°; C3-C4-C6-O7 -14°; C4-C6-C8-C9 -78°; C6-C8-C9-C10 -79° | 1.4 |
| 3 | C1-C2-C3-C4 128°; C2-C3-C4-O5 5°; C3-C4-C6-O7 -16°; C4-C6-C8-C9 -77°; C6-C8-C9-C10 100° | 1.5 |

C=CCC(=O)C(=O)[S@](C)=O

| conformer | shape | relative energy (kJ/mol) |
| --- | --- | --- |
| 1 | C1-C2-C3-C4 -104°; C2-C3-C4-O5 113°; C3-C4-C6-O7 -13°; C4-C6-S8-C9 -69° | 0.0 |
| 2 | C1-C2-C3-C4 -111°; C2-C3-C4-O5 -125°; C3-C4-C6-O7 66°; C4-C6-S8-C9 142° | 0.4 |
| 3 | C1-C2-C3-C4 127°; C2-C3-C4-O5 6°; C3-C4-C6-O7 -3°; C4-C6-S8-C9 -71° | 0.6 |
| 4 | C1-C2-C3-C4 -105°; C2-C3-C4-O5 -150°; C3-C4-C6-O7 -113°; C4-C6-S8-C9 106° | 1.1 |

C=CCC(=O)C(=O)c1ccc(C#N)cc1

| conformer | shape | relative energy (kJ/mol) |
| --- | --- | --- |
| 1 | C1-C2-C3-C4 102°; C2-C3-C4-O5 105°; C3-C4-C6-O7 -40°; C4-C6-C8-C9 169° | 0.0 |
| 2 | C1-C2-C3-C4 -106°; C2-C3-C4-O5 123°; C3-C4-C6-O7 -32°; C4-C6-C8-C9 -16° | 0.8 |
| 3 | C1-C2-C3-C4 -125°; C2-C3-C4-O5 -8°; C3-C4-C6-O7 31°; C4-C6-C8-C9 13° | 1.8 |
| 4 | C1-C2-C3-C4 -127°; C2-C3-C4-O5 -4°; C3-C4-C6-O7 -32°; C4-C6-C8-C9 -14° | 2.6 |

C=CCC(=O)C(=O)c1ccccc1

| conformer | shape | relative energy (kJ/mol) |
| --- | --- | --- |
| 1 | C1-C2-C3-C4 -102°; C2-C3-C4-O5 -106°; C3-C4-C6-O7 41°; C4-C6-C8-C9 -169° | 0.0 |
| 2 | C1-C2-C3-C4 -108°; C2-C3-C4-O5 124°; C3-C4-C6-O7 -35°; C4-C6-C8-C9 168° | 0.5 |
| 3 | C1-C2-C3-C4 126°; C2-C3-C4-O5 5°; C3-C4-C6-O7 -36°; C4-C6-C8-C9 171° | 1.3 |
| 4 | C1-C2-C3-C4 -129°; C2-C3-C4-O5 -1°; C3-C4-C6-O7 -38°; C4-C6-C8-C9 -6° | 2.2 |

C=CCC(=O)C=O

| conformer | shape | relative energy (kJ/mol) |
| --- | --- | --- |
| 1 | C1-C2-C3-C4 -128°; C2-C3-C4-O5 -6°; C3-C4-C6-O7 0° | 0.0 |
| 2 | C1-C2-C3-C4 -107°; C2-C3-C4-O5 -92°; C3-C4-C6-O7 9° | 0.3 |
| 3 | C1-C2-C3-C4 109°; C2-C3-C4-O5 -111°; C3-C4-C6-O7 5° | 0.6 |

CC#CC(=O)C(=O)C(C)C

| conformer | shape | relative energy (kJ/mol) |
| --- | --- | --- |
| 1 | C3-C4-C6-O7 -8°; C4-C6-C8-C9 -74° | 0.0 |
| 2 | C3-C4-C6-O7 -10°; C4-C6-C8-C9 -73° | 0.1 |
| 3 | C3-C4-C6-O7 -3°; C4-C6-C8-C9 -61° | 7.7 |